Calculated electron affinities of radicals (isolated molecules, 298.15 K, from a machine-learned potential, ±0.5 kcal/mol):

radical                  anion                     electron affinity (kcal/mol)
NCC[N]C(=O)COO           NCC[N-]C(=O)COO           79.2
NCCNC(=O)CO[O]           NCCNC(=O)CO[O-]           55.4
NC[N]C(=O)CC(=O)O        NC[N-]C(=O)CC(=O)O        88.4
NCNC(=O)[CH]C(=O)O       NCNC(=O)[CH-]C(=O)O       68.3
NCNC(=O)CC([O])=O        NCNC(=O)CC(=O)[O-]        96.2
[NH]CNC(=O)CCO           [NH-]CNC(=O)CCO           37.6
NC[N]C(=O)CCO            NC[N-]C(=O)CCO            74.4
NCNC(=O)[CH]CO           NCNC(=O)[CH-]CO           44.3
[NH]CNC(=O)CO            [NH-]CNC(=O)CO            39.6
NC[N]C(=O)CO             NC[N-]C(=O)CO             74.1
NCNC(=O)[CH]O            NCNC(=O)[CH-]O            27.2
NCNC(=O)C[O]             NCNC(=O)C[O-]             61.4
NC[N]C(=O)C[N+](=O)[O-]  NC[N-]C(=O)C[N+](=O)[O-]  81.3
O=C([CH]B(O)O)NCS        O=C([CH-]B(O)O)NCS        59.5
[O]B(O)CC(=O)NCS         O=C(CB([O-])O)NCS         88.2
O=C(CB(O)O)[N]CS         O=C(CB(O)O)[N-]CS         81.9
O=C(CB(O)O)NC[S]         O=C(CB(O)O)NC[S-]         64.7